A distorted molecule, calculated positions (Å) and forces (meV/Å, ±9). Atoms in the order of the SMILES, hydrogens last

O=[N+]([O-])c1ccc(/C=C/OCc2cccs2)cc1:

Energy above the relaxed shape: 6008 meV

atom  x (Å)   y (Å)   z (Å)   Fx (meV/Å)  Fy (meV/Å)  Fz (meV/Å)
O1    2.543   4.543   -4.258  -2032       143         1747
N2    1.452   4.590   -3.533  4147        13818       -11289
O3    0.683   5.661   -3.702  1600        -3228       1266
C4    1.181   3.655   -2.837  -6798       -11633      8412
C5    -0.153  3.564   -2.140  3855        -2570       2647
C6    -0.341  2.492   -1.171  -802        1387        -3228
C7    0.452   1.284   -1.293  -2105       3778        1480
C8    0.099   0.208   -0.417  3607        -2717       -3912
C9    -0.715  0.324   0.551   -4303       -1476       6820
O10   -1.091  -0.745  1.527   1905        -48         -4124
C11   -0.500  -1.997  1.058   1471        -1838       2280
C12   -0.876  -3.059  2.121   1086        -453        1237
C13   -0.142  -3.660  3.147   -5881       -1842       -1774
C14   -1.006  -4.700  3.837   5290        1397        3068
C15   -2.315  -4.790  3.682   4199        4548        -5635
S16   -2.438  -3.687  2.203   -3126       -401        -115
C17   1.583   1.387   -2.049  -2097       2802        -929
C18   1.921   2.469   -2.861  -404        193         1484
H19   -0.663  4.426   -1.892  -1216       1747        -422
H20   -1.303  2.601   -0.594  1373        -524        -494
H21   0.607   -0.777  -0.732  -1006       1484        992
H22   -1.295  1.124   1.048   885         162         -1308
H23   0.671   -1.973  1.092   -2045       338         -75
H24   -0.762  -2.470  0.070   -335        1405        631
H25   0.814   -3.495  3.387   3394        490         849
H26   -0.390  -5.067  4.692   -1066       -510        -473
H27   -3.109  -5.203  4.071   -3712       -2297       1901
H28   2.108   0.563   -2.048  3248        -3968       -400
H29   2.822   2.477   -3.400  874         -190        -634